# Bonds broken and formed, computed (gas phase, 298.15 K, bond dissociation enthalpies in kJ/mol, ±1.9 kJ/mol)

NCON=O + hydrogen peroxide (OO) -> hydroxylamine (NO) + O=NOCO
Broken: N-C in NCON=O 375.0, O-O in hydrogen peroxide (OO) 209.5
Formed: N-O in hydroxylamine (NO) 265.9, C-O in O=NOCO 407.6
ΔH = 584.5 - 673.5 = -89.0 kJ/mol

O=NOCCCO + ammonia (N) -> ethanolamine (NCCO) + methyl nitrite (CON=O)
Broken: C-C in O=NOCCCO 371.1, N-H in ammonia (N) 448.6
Formed: C-N in ethanolamine (NCCO) 368.7, C-H in methyl nitrite (CON=O) 407.0
ΔH = 819.7 - 775.7 = 44.0 kJ/mol

O=NOCOC(F)(F)F + methane (C) -> CCON=O + OC(F)(F)F
Broken: C-O in O=NOCOC(F)(F)F 409.4, C-H in methane (C) 438.0
Formed: C-C in CCON=O 370.6, O-H in OC(F)(F)F 500.1
ΔH = 847.4 - 870.7 = -23.3 kJ/mol